# Enthalpies of isomers, calculated (gas phase, 298.15 K)

## C9H17ClO (±2 kJ/mol)

| isomer | relative enthalpy (kJ/mol) |
| --- | --- |
| OCCCC[C@H](Cl)C1CCC1 | 117 |
| CC(=O)CC[C@H](Cl)C(C)(C)C | 0 |
| CC[C@]1(C)CCC[C@H](Cl)CO1 | 40 |

## C9H11NO2 (±0.9 kJ/mol)

| isomer | relative enthalpy (kJ/mol) |
| --- | --- |
| OC[C@H]1N[C@H]1Oc1ccccc1 | 6 |
| OC[C@H]1N[C@@H]1Oc1ccccc1 | 0 |

## C13H20BNO4 (±3 kJ/mol)

| isomer | relative enthalpy (kJ/mol) |
| --- | --- |
| CN[C@H]1[C@H](Cc2ccccc2)O[C@H](C)[C@]1(O)B(O)O | 108 |
| CCCc1c(C)ccc(B(O)O)c1[C@](C)(O)C(N)=O | 0 |